# Computed deprotonation enthalpies (isolated molecules, 298.15 K, ±0.5 kcal/mol)

## CC(S)C=O

ion formed: atom; deprotonation enthalpy (kcal/mol)
- CC([S-])C=O: S; 341.3
- C[C-](S)C=O: C; 353.1

## CC([SiH3])C=O

- C[C-]([SiH3])C=O: C; 351.1

## CCC(C=O)CC(=O)O

- CCC(C=O)CC(=O)[O-]: O; 337.8
- CCC(C=O)[CH-]C(=O)O: C; 356.5

## CCCC(C#N)C=O

- CCC[C-](C#N)C=O: C; 333.0

## CCCC(C=O)C1CC1

- CCC[C-](C=O)C1CC1: C; 361.2

## CN(C)C(C=O)CS

- CN(C)C(C=O)C[S-]: S; 345.4
- CN(C)[C-](C=O)CS: C; 353.0